Vibrations, calculated (gas phase, harmonic)

CS(=O)(=O)[C@H]1CC[C@@H](Cl)C1, C6H11ClO2S:

Frequencies (harmonic, cm-1): 40, 63, 125, 196, 200, 233, 247, 274, 328, 358, 418, 471, 509, 522, 628, 683, 780, 810, 862, 926, 945, 958, 967, 978, 985, 1035, 1079, 1114, 1164, 1179, 1218, 1234, 1260, 1295, 1310, 1320, 1344, 1350, 1357, 1364, 1377, 1462, 1464, 1490, 1498, 1512, 3062, 3062, 3069, 3073, 3086, 3094, 3125, 3130, 3139, 3168, 3175
Zero-point energy: 449 kJ/mol
Entropy at 298.15 K (vibrations below 60 cm^-1 counted as 60): 424.4 J/(mol K)
Rotational constants (GHz): 2.169, 0.549, 0.504

CS(=O)(=O)[C@H]1CC[C@@H](N)C1, C6H13NO2S:

Frequencies (harmonic, cm-1): 58, 105, 159, 185, 202, 238, 273, 287, 320, 373, 394, 420, 504, 526, 588, 696, 746, 788, 838, 844, 910, 927, 930, 963, 971, 983, 1014, 1042, 1095, 1115, 1141, 1161, 1178, 1241, 1253, 1290, 1294, 1313, 1331, 1348, 1355, 1358, 1369, 1433, 1463, 1464, 1485, 1495, 1509, 1684, 3047, 3058, 3060, 3063, 3084, 3086, 3114, 3116, 3129, 3168, 3176, 3484, 3568
Zero-point energy: 519 kJ/mol
Entropy at 298.15 K (vibrations below 60 cm^-1 counted as 60): 415.1 J/(mol K)
Rotational constants (GHz): 2.115, 0.868, 0.811

CS(=O)(=O)[C@H]1CC[C@H](c2ccc(Cl)cc2)C1, C12H15ClO2S:

Frequencies (harmonic, cm-1): 27, 40, 49, 62, 103, 143, 190, 195, 210, 237, 244, 317, 320, 334, 368, 395, 416, 479, 491, 509, 532, 535, 620, 644, 698, 720, 733, 787, 827, 839, 843, 867, 927, 934, 944, 961, 970, 978, 982, 985, 1016, 1034, 1099, 1109, 1121, 1123, 1149, 1175, 1195, 1198, 1227, 1265, 1274, 1293, 1297, 1304, 1322, 1341, 1348, 1352, 1358, 1375, 1396, 1448, 1463, 1464, 1491, 1494, 1510, 1533, 1621, 1647, 3041, 3050, 3059, 3062, 3062, 3088, 3109, 3117, 3120, 3168, 3174, 3175, 3180, 3210, 3213
Zero-point energy: 660 kJ/mol
Entropy at 298.15 K (vibrations below 60 cm^-1 counted as 60): 521.2 J/(mol K)
Rotational constants (GHz): 1.423, 0.155, 0.151

CS(=O)(=O)[C@H]1CC[C@H](c2ccc([N+](=O)[O-])cc2)C1, C12H15NO4S:

Frequencies (harmonic, cm-1): 24, 39, 42, 57, 64, 99, 136, 186, 193, 202, 223, 239, 311, 313, 317, 353, 391, 418, 465, 486, 506, 524, 530, 536, 622, 642, 695, 701, 710, 768, 788, 824, 851, 855, 871, 877, 926, 936, 945, 969, 978, 981, 989, 997, 1016, 1034, 1099, 1108, 1122, 1134, 1149, 1176, 1197, 1200, 1229, 1265, 1273, 1294, 1303, 1310, 1335, 1348, 1351, 1353, 1360, 1375, 1386, 1398, 1457, 1463, 1463, 1491, 1494, 1511, 1537, 1584, 1650, 1655, 3044, 3053, 3061, 3063, 3064, 3090, 3110, 3118, 3122, 3168, 3176, 3183, 3188, 3233, 3234
Zero-point energy: 691 kJ/mol
Entropy at 298.15 K (vibrations below 60 cm^-1 counted as 60): 548.9 J/(mol K)
Rotational constants (GHz): 1.273, 0.138, 0.135

CS(=O)(=O)[C@H]1CC[C@@H](c2ccc([N+](=O)[O-])cc2)C1, C12H15NO4S:

Frequencies (harmonic, cm-1): 25, 34, 45, 67, 75, 122, 171, 183, 192, 224, 228, 244, 299, 308, 325, 349, 399, 420, 470, 486, 504, 524, 530, 546, 638, 658, 669, 703, 712, 770, 778, 801, 855, 864, 877, 881, 925, 940, 941, 966, 973, 984, 989, 1012, 1030, 1035, 1078, 1105, 1123, 1134, 1150, 1180, 1202, 1207, 1217, 1243, 1273, 1307, 1310, 1314, 1340, 1346, 1348, 1355, 1358, 1366, 1386, 1392, 1454, 1463, 1463, 1490, 1496, 1509, 1537, 1583, 1650, 1654, 3039, 3056, 3062, 3068, 3071, 3089, 3117, 3118, 3128, 3168, 3175, 3176, 3183, 3233, 3233
Zero-point energy: 692 kJ/mol
Entropy at 298.15 K (vibrations below 60 cm^-1 counted as 60): 542.2 J/(mol K)
Rotational constants (GHz): 0.985, 0.165, 0.152

C[S@](=O)[C@H]1CC[C@@H](C(C)(C)C)C1, C10H20OS:

Frequencies (harmonic, cm-1): 27, 51, 76, 133, 185, 206, 209, 230, 255, 266, 270, 288, 308, 333, 347, 374, 379, 409, 458, 507, 538, 652, 670, 704, 783, 846, 888, 927, 934, 948, 949, 950, 958, 968, 977, 992, 1035, 1038, 1051, 1089, 1112, 1122, 1148, 1198, 1219, 1256, 1263, 1266, 1297, 1301, 1311, 1330, 1333, 1350, 1358, 1394, 1401, 1405, 1431, 1455, 1475, 1484, 1491, 1492, 1494, 1499, 1510, 1514, 1515, 1525, 2991, 3020, 3022, 3026, 3034, 3044, 3045, 3052, 3073, 3096, 3100, 3101, 3103, 3106, 3108, 3109, 3115, 3117, 3149, 3160
Zero-point energy: 752 kJ/mol
Entropy at 298.15 K (vibrations below 60 cm^-1 counted as 60): 485.0 J/(mol K)
Rotational constants (GHz): 1.650, 0.437, 0.399